**Computed proton affinity by substituent (gas phase, 298.15 K, ±0.4 kcal/mol)**

substituent: molecule, product, proton affinity (kcal/mol)
chloro: CC(N)(C#N)CCl, CC([NH3+])(C#N)CCl, 202.4
H: CC(C)(N)C#N, CC(C)([NH3+])C#N, 204.4
4-pyridyl: CC(N)(C#N)Cc1ccncc1, CC([NH3+])(C#N)Cc1ccncc1, 205.6
hydroxy: CC(N)(C#N)CO, CC([NH3+])(C#N)CO, 207.5
vinyl: C=CCC(C)(N)C#N, C=CCC(C)([NH3+])C#N, 208.4
isopropyl: CC(C)CC(C)(N)C#N, CC(C)CC(C)([NH3+])C#N, 208.6
hydroxymethyl: CC(N)(C#N)CCO, CC([NH3+])(C#N)CCO, 216.9
aminomethyl: CC(N)(C#N)CCN, CC([NH3+])(C#N)CCN, 221.7